**Tautomeric equilibria, calculated (isolated molecules, 298.15 K, ±0.2 to 0.6 kcal/mol)**

tautomer A: tautomer B, ΔH (A to B) (kcal/mol), ΔG (A to B) (kcal/mol), B at equilibrium (%)
CC(O)=NC=CB(O)O: CC(=O)NC=CB(O)O, -16.7, -16.9, >99
C=C(O)NC=CB(O)O: CC(=O)NC=CB(O)O, -23.9, -24.4, >99
C=C(O)N=CCC(O)[SiH3]: CC(=O)NC=CC(O)[SiH3], -22.5, -23.2, >99
CC(=O)N=CCC(O)[SiH3]: CC(=O)NC=CC(O)[SiH3], -8.1, -8.5, >99
C=C(O)NC=CC(O)[SiH3]: CC(=O)NC=CC(O)[SiH3], -27.2, -27.0, >99
CC(O)=NC=CC(O)[SiH3]: CC(=O)NC=CC(O)[SiH3], -13.7, -13.4, >99
OC=CCl: O=CCCl, -4.4, -5.3, >99
OC=C(CO)CCO: O=CC(CO)CCO, -6.8, -5.7, >99
CN(C)C(N)=C(O)NCCl: CN(C)C(N)C(=O)NCCl, -24.4, -24.6, >99
CN(C)C(N)C(O)=NCCl: CN(C)C(N)C(=O)NCCl, -15.6, -16.0, >99
CN(C)C(=N)C(O)NCCl: CN(C)C(N)C(=O)NCCl, -14.1, -14.5, >99
C=C1NC(N(C)C)=CO1: Cc1nc(N(C)C)co1, -27.0, -27.5, >99
COc1ccc(C(=O)C=CO)cc1: COc1ccc(C(=O)CC=O)cc1, -4.8, -5.1, >99
COc1ccc(C(O)=CC=O)cc1: COc1ccc(C(=O)CC=O)cc1, 3.6, 2.4, 2
CC(O)=Nc1ccc2c(N)c[nH]c2c1: CC(=O)Nc1ccc2c(N)c[nH]c2c1, -10.8, -11.0, >99
C=C(O)Nc1ccc2c(N)c[nH]c2c1: CC(=O)Nc1ccc2c(N)c[nH]c2c1, -25.0, -25.5, >99